# Calculated proton affinities of CN(C)c1cccnn1 (isolated molecules, 298.15 K, machine-learned potential, ±0.02 eV)

ion formed: atom | proton affinity (eV)
CN(C)c1cccn[nH+]1: N | 10.109
CN(C)c1ccc[nH+]n1: N | 10.060
C[NH+](C)c1cccnn1: N | 9.393